Bond dissociation enthalpy by substituent, computed (gas phase, 298.15 K, from a machine-learned potential, ±0.5 kcal/mol):

| substituent | molecule | product | bond dissociation enthalpy (kcal/mol) |
| --- | --- | --- | --- |
| dimethylamino | CN(C)c1ccc(O)[nH]1 | CN(C)C1=CC=C(O)[N]1 + [H] | 65.2 |
| methoxy | COc1ccc(O)[nH]1 | COC1=CC=C(O)[N]1 + [H] | 68.1 |
| fluoro | Oc1ccc(F)[nH]1 | OC1=CC=C(F)[N]1 + [H] | 71.7 |
| acetamido | CC(=O)Nc1ccc(O)[nH]1 | CC(=O)NC1=CC=C(O)[N]1 + [H] | 72.2 |
| mercapto | Oc1ccc(S)[nH]1 | OC1=CC=C(S)[N]1 + [H] | 75.3 |
| methyl | Cc1ccc(O)[nH]1 | CC1=CC=C(O)[N]1 + [H] | 77.4 |
| isopropyl | CC(C)c1ccc(O)[nH]1 | CC(C)C1=CC=C(O)[N]1 + [H] | 77.4 |
| aminomethyl | NCc1ccc(O)[nH]1 | NCC1=CC=C(O)[N]1 + [H] | 79.2 |
| H | Oc1ccc[nH]1 | OC1=CC=C[N]1 + [H] | 80.2 |
| trifluoromethyl | Oc1ccc(C(F)(F)F)[nH]1 | OC1=CC=C(C(F)(F)F)[N]1 + [H] | 82.1 |
| methylsulfonyl | CS(=O)(=O)c1ccc(O)[nH]1 | CS(=O)(=O)C1=CC=C(O)[N]1 + [H] | 84.4 |
| nitro | O=[N+]([O-])c1ccc(O)[nH]1 | O=[N+]([O-])C1=CC=C(O)[N]1 + [H] | 85.1 |

| substituent | molecule | product | bond dissociation enthalpy (kcal/mol) |
| --- | --- | --- | --- |
| dimethylamino | CC(C)c1ccc(N(C)C)nn1 | CC(C)c1c[c]c(N(C)C)nn1 + [H] | 108.5 |
| vinyl | C=Cc1ccc(C(C)C)nn1 | C=Cc1[c]cc(C(C)C)nn1 + [H] | 110.0 |
| isopropyl | CC(C)c1ccc(C(C)C)nn1 | CC(C)c1[c]cc(C(C)C)nn1 + [H] | 110.1 |
| amino | CC(C)c1ccc(N)nn1 | CC(C)c1c[c]c(N)nn1 + [H] | 110.3 |
| cyclopropyl | CC(C)c1ccc(C2CC2)nn1 | CC(C)c1c[c]c(C2CC2)nn1 + [H] | 110.5 |
| H | CC(C)c1cccnn1 | CC(C)c1c[c]cnn1 + [H] | 111.0 |
| acetoxy | CC(=O)Oc1ccc(C(C)C)nn1 | CC(=O)Oc1[c]cc(C(C)C)nn1 + [H] | 112.2 |
| methoxy | COc1ccc(C(C)C)nn1 | COc1[c]cc(C(C)C)nn1 + [H] | 112.5 |
| acetamido | CC(=O)Nc1ccc(C(C)C)nn1 | CC(=O)Nc1[c]cc(C(C)C)nn1 + [H] | 112.6 |
| hydroxy | CC(C)c1ccc(O)nn1 | CC(C)c1c[c]c(O)nn1 + [H] | 112.7 |
| fluoro | CC(C)c1ccc(F)nn1 | CC(C)c1c[c]c(F)nn1 + [H] | 112.8 |
| carbamoyl | CC(C)c1ccc(C(N)=O)nn1 | CC(C)c1c[c]c(C(N)=O)nn1 + [H] | 114.1 |